Computed tautomers (gas phase, 298.15 K, ±3 kJ/mol)

tautomer A               tautomer B               ΔH (A to B) (kJ/mol)  ΔG (A to B) (kJ/mol)
CSCC(=O)c1cccc(C(C)C)c1  CSC=C(O)c1cccc(C(C)C)c1  28                    28